**Calculated conformers (gas phase, atoms numbered as in the SMILES, hydrogens last, from a machine-learned potential, ±0.4 kJ/mol)**

O=C1N[C@H](CCO)[C@H]1[C@H]1CO1

| conformer | shape | energy above the lowest (kJ/mol) |
| --- | --- | --- |
| 1 | N3-C4-C5-C6 74°; C4-C5-C6-O7 -60°; C5-C6-O7-H18 -178°; C4-C8-C9-C10 -158° | 0.00 |
| 2 | N3-C4-C5-C6 71°; C4-C5-C6-O7 -61°; C5-C6-O7-H18 -73°; C4-C8-C9-C10 -155° | 2.35 |
| 3 | N3-C4-C5-C6 -174°; C4-C5-C6-O7 -66°; C5-C6-O7-H18 166°; C4-C8-C9-C10 -157° | 2.54 |
| 4 | N3-C4-C5-C6 -171°; C4-C5-C6-O7 -59°; C5-C6-O7-H18 -67°; C4-C8-C9-C10 -38° | 3.02 |

O=C1N[C@H](CCO)[C@H]1[C@@H]1CO1

| conformer | shape | energy above the lowest (kJ/mol) |
| --- | --- | --- |
| 1 | N3-C4-C5-C6 -180°; C4-C5-C6-O7 61°; C5-C6-O7-H18 176°; C4-C8-C9-C10 127° | 0.00 |
| 2 | N3-C4-C5-C6 -178°; C4-C5-C6-O7 62°; C5-C6-O7-H18 74°; C4-C8-C9-C10 126° | 2.88 |
| 3 | N3-C4-C5-C6 66°; C4-C5-C6-O7 61°; C5-C6-O7-H18 178°; C4-C8-C9-C10 128° | 2.94 |
| 4 | N3-C4-C5-C6 69°; C4-C5-C6-O7 179°; C5-C6-O7-H18 177°; C4-C8-C9-C10 126° | 6.48 |
| 5 | N3-C4-C5-C6 -61°; C4-C5-C6-O7 -78°; C5-C6-O7-H18 -71°; C4-C8-C9-C10 125° | 8.35 |